# Bond dissociation enthalpies (computed, isolated molecules, 298.15 K, ±0.5 kcal/mol)

## O=Cc1ccnc(C(F)(F)F)n1

bond  radicals formed                bond dissociation enthalpy (kcal/mol)
C-C   [CH]=O + FC(F)(F)c1n[c]ccn1    92.1
C-C   O=Cc1ccn[c]n1 + F[C](F)F       103.1
C-F   O=Cc1ccnc([C](F)F)n1 + [F]     116.9
C-H   O=[C]c1ccnc(C(F)(F)F)n1 + [H]  94.3
C-H   O=Cc1[c]cnc(C(F)(F)F)n1 + [H]  117.0
C-H   O=Cc1c[c]nc(C(F)(F)F)n1 + [H]  108.4

## c1onc2c1CCCS2

bond  radicals formed         bond dissociation enthalpy (kcal/mol)
C-H   [c]1onc2c1CCCS2 + [H]   117.8
C-H   [CH]1CCSc2nocc21 + [H]  88.1
C-H   [CH]1CSc2nocc2C1 + [H]  99.1
C-H   [CH]1CCc2conc2S1 + [H]  93.0